Reaction energies (calculated, gas phase, 298.15 K, ±3 kJ/mol):

reaction,heat of reaction (kJ/mol),ΔG (kJ/mol),log10 K
C=CC=Nc1ccccc1 + O[N+](=O)[O-] -> C=CC=Nc1ccc([N+](=O)[O-])cc1 + O,-130,-124,21.7
C=CC=Nc1ccccc1 + Cl -> ClCCC=Nc1ccccc1,-49,-6,1.0
C=CC=Nc1ccco1 + [H][H] -> C=CCNc1ccco1,-65,-31,5.4
C=CC=Nc1ccco1 + Cl -> CC(Cl)C=Nc1ccco1,-51,-7,1.3
C=CCC=CC=NC(=C)C + Cl -> C=CCC=CC=NC(C)CCl,-49,-3,0.6
C=CCC=CC=NC(=C)C + O -> C=CCC=CC=NC(C)(C)O,-59,-10,1.8
C=CN=CC=CC1CC1 + BrBr -> BrCC(Br)N=CC=CC1CC1,-102,-54,9.5
C=CN=CC=CC1CC1 + ClCl -> C=CN=CC=CC1(Cl)CC1 + Cl,-113,-111,19.5